## Calculated bond dissociation enthalpy by substituent (isolated molecules, 298.15 K, from a machine-learned potential, ±0.02 eV)

substituent	molecule	product	bond dissociation enthalpy (eV)
isopropyl	CC(C)CCCCCS(C)(=O)=O	CC(C)CCC[CH]CS(C)(=O)=O + [H]	4.239
hydroxymethyl	CS(=O)(=O)CCCCCCO	CS(=O)(=O)C[CH]CCCCO + [H]	4.184
chloro	CS(=O)(=O)CCCCCCl	CS(=O)(=O)C[CH]CCCCl + [H]	4.244
hydroxy	CS(=O)(=O)CCCCCO	CS(=O)(=O)C[CH]CCCO + [H]	4.157
ethyl	CCCCCCCS(C)(=O)=O	CCCCC[CH]CS(C)(=O)=O + [H]	4.242
nitro	CS(=O)(=O)CCCCC[N+](=O)[O-]	CS(=O)(=O)C[CH]CCC[N+](=O)[O-] + [H]	4.224
cyclopropyl	CS(=O)(=O)CCCCCC1CC1	CS(=O)(=O)C[CH]CCCC1CC1 + [H]	4.215
acetyl	CC(=O)CCCCCS(C)(=O)=O	CC(=O)CCC[CH]CS(C)(=O)=O + [H]	4.264
phenyl	CS(=O)(=O)CCCCCc1ccccc1	CS(=O)(=O)C[CH]CCCc1ccccc1 + [H]	4.223
methyl	CCCCCCS(C)(=O)=O	CCCC[CH]CS(C)(=O)=O + [H]	4.255
ethynyl	C#CCCCCCS(C)(=O)=O	C#CCCC[CH]CS(C)(=O)=O + [H]	4.248
amino	CS(=O)(=O)CCCCCN	CS(=O)(=O)C[CH]CCCN + [H]	4.138
acetoxy	CC(=O)OCCCCCS(C)(=O)=O	CC(=O)OCCC[CH]CS(C)(=O)=O + [H]	4.226
acetamido	CC(=O)NCCCCCS(C)(=O)=O	CC(=O)NCCC[CH]CS(C)(=O)=O + [H]	4.139
aminomethyl	CS(=O)(=O)CCCCCCN	CS(=O)(=O)C[CH]CCCCN + [H]	4.238
carboxy	CS(=O)(=O)CCCCCC(=O)O	CS(=O)(=O)C[CH]CCCC(=O)O + [H]	4.175
methylthio	CSCCCCCS(C)(=O)=O	CSCCC[CH]CS(C)(=O)=O + [H]	4.221
methoxy	COCCCCCS(C)(=O)=O	COCCC[CH]CS(C)(=O)=O + [H]	4.227
methylsulfonyl	CS(=O)(=O)CCCCCS(C)(=O)=O	CS(=O)(=O)C[CH]CCCS(C)(=O)=O + [H]	4.158
H	CCCCCS(C)(=O)=O	CCC[CH]CS(C)(=O)=O + [H]	4.242

substituent	molecule	product	bond dissociation enthalpy (eV)
propynyl	CC#CCOC(=O)OCCC	[CH2]C#CC + CCCOC([O])=O	3.241
acetyl	CCCOC(=O)OCC(C)=O	CCCOC([O])=O + [CH2]C(C)=O	3.559
bromo	CCCOC(=O)OCBr	CCCOC([O])=O + [CH2]Br	3.763
ethyl	CCCOC(=O)OCCC	[CH2]CC + CCCOC([O])=O	3.896
phenoxy	CCCOC(=O)OCOc1ccccc1	CCCOC([O])=O + [CH2]Oc1ccccc1	3.893
H	CCCOC(=O)OC	CCCOC([O])=O + [CH3]	3.801
hydroxy	CCCOC(=O)OCO	CCCOC([O])=O + [CH2]O	4.054

substituent	molecule	product	bond dissociation enthalpy (eV)
amino	Nc1cccc(Br)c1	Nc1c[c]cc(Br)c1 + [H]	4.882
ethynyl	C#Cc1cccc(Br)c1	C#Cc1c[c]cc(Br)c1 + [H]	4.902
carbamoyl	NC(=O)c1cccc(Br)c1	NC(=O)c1c[c]cc(Br)c1 + [H]	4.900
tert-butyl	CC(C)(C)c1cccc(Br)c1	CC(C)(C)c1c[c]cc(Br)c1 + [H]	4.876
methylthio	CSc1cccc(Br)c1	CSc1c[c]cc(Br)c1 + [H]	4.887
acetoxy	CC(=O)Oc1cccc(Br)c1	CC(=O)Oc1c[c]cc(Br)c1 + [H]	4.897
methoxy	COc1cccc(Br)c1	COc1c[c]cc(Br)c1 + [H]	4.888
chloro	Clc1cccc(Br)c1	Clc1c[c]cc(Br)c1 + [H]	4.901
benzyl	Brc1cccc(Cc2ccccc2)c1	Brc1c[c]cc(Cc2ccccc2)c1 + [H]	4.883
cyclopropyl	Brc1cccc(C2CC2)c1	Brc1c[c]cc(C2CC2)c1 + [H]	4.884
acetyl	CC(=O)c1cccc(Br)c1	CC(=O)c1c[c]cc(Br)c1 + [H]	4.893
cyano	N#Cc1cccc(Br)c1	N#Cc1c[c]cc(Br)c1 + [H]	4.925
methylsulfonyl	CS(=O)(=O)c1cccc(Br)c1	CS(=O)(=O)c1c[c]cc(Br)c1 + [H]	4.914
phenyl	Brc1cccc(-c2ccccc2)c1	Brc1c[c]cc(-c2ccccc2)c1 + [H]	4.888
fluoro	Fc1cccc(Br)c1	Fc1c[c]cc(Br)c1 + [H]	4.906
hydroxymethyl	OCc1cccc(Br)c1	OCc1c[c]cc(Br)c1 + [H]	4.886
aminomethyl	NCc1cccc(Br)c1	NCc1c[c]cc(Br)c1 + [H]	4.878
H	Brc1ccccc1	Brc1c[c]ccc1 + [H]	4.891
isopropyl	CC(C)c1cccc(Br)c1	CC(C)c1c[c]cc(Br)c1 + [H]	4.882
methoxycarbonyl	COC(=O)c1cccc(Br)c1	COC(=O)c1c[c]cc(Br)c1 + [H]	4.906